Calculated reaction thermochemistry (isolated molecules, 298.15 K, ±0.03 eV):

reaction,type,ΔH (eV)
OCCc1cnncn1 + O[N+](=O)[O-] → O=[N+]([O-])c1nncnc1CCO + O,nitration of the aromatic ring with nitric acid,-0.958
OCCc1cnno1 + ClCl → OCCc1onnc1Cl + Cl,chlorination of the aromatic ring,-1.054
OCCc1cnoc1 + C → CCc1cnoc1 + CO,exchange of groups with methane,0.277
OCCc1cnon1 → O=CCc1cnon1 + [H][H],loss of hydrogen from the alcohol,0.834
OCCc1coc(Br)c1 + C → CCc1coc(Br)c1 + CO,exchange of groups with methane,0.288
OCCc1conn1 + ClCl → OCC(Cl)c1conn1 + Cl,chlorination of a saturated carbon,-1.238